# Electron affinities of radicals, computed (isolated molecules, 298.15 K, from a machine-learned potential, ±3 kJ/mol)

radical: anion, electron affinity (kJ/mol)
- CN(C)N1CCC(CO)[CH]C1=O: CN(C)N1CCC(CO)[CH-]C1=O, 184
- CN(C)N1CCC(C[O])CC1=O: CN(C)N1CCC(C[O-])CC1=O, 229
- FC(F)(F)OC=CC[S]: FC(F)(F)OC=CC[S-], 234
- CN(CC1CO1)C(=O)[CH]c1ccc(C#N)cc1: CN(CC1CO1)C(=O)[CH-]c1ccc(C#N)cc1, 251
- O=S(=O)(Nc1nn[nH]n1)[C]1CNc2cnncc21: O=S(=O)(Nc1nn[nH]n1)[C-]1CNc2cnncc21, 259
- O=S(=O)(Nc1nn[nH]n1)C1C[N]c2cnncc21: O=S(=O)(Nc1nn[nH]n1)C1C[N-]c2cnncc21, 293
- O=S(=O)([N]c1nn[nH]n1)C1CNc2cnncc21: O=S(=O)([N-]c1nn[nH]n1)C1CNc2cnncc21, 394
- O=S(=O)(NC1=N[N]N=N1)C1CNc2cnncc21: O=S(=O)(Nc1nn[n-]n1)C1CNc2cnncc21, 442